## Conformers, calculated (isolated molecules, atoms numbered as in the SMILES, hydrogens last, from a machine-learned potential, ±0.1 kcal/mol)

### C[C@H]1C[C@H](C(C)(C)C)C[C@@]1(OCc1nnno1)P(C)C

conformer: shape | ΔE (kcal/mol)
1: C3-C4-C5-C6 64°; C9-C10-O11-C12 -45°; C10-O11-C12-C13 -160°; O11-C12-C13-N14 -118°; C9-C10-P18-C19 -61° | 0.00
2: C3-C4-C5-C6 -56°; C9-C10-O11-C12 -70°; C10-O11-C12-C13 168°; O11-C12-C13-N14 -127°; C9-C10-P18-C19 -62° | 0.01
3: C3-C4-C5-C6 -178°; C9-C10-O11-C12 -68°; C10-O11-C12-C13 -93°; O11-C12-C13-N14 -56°; C9-C10-P18-C19 -164° | 0.57
4: C3-C4-C5-C6 63°; C9-C10-O11-C12 53°; C10-O11-C12-C13 -144°; O11-C12-C13-N14 -119°; C9-C10-P18-C19 -54° | 0.83
5: C3-C4-C5-C6 -178°; C9-C10-O11-C12 54°; C10-O11-C12-C13 -163°; O11-C12-C13-N14 119°; C9-C10-P18-C19 -50° | 0.93

### C[C@H]1C[C@H](C(C)(C)C)CC[C@@H]1/C=C/c1nnc(S(C)(=O)=O)s1

1: C3-C4-C5-C6 -178°; C10-C11-C12-C13 10°; C12-C13-C14-N15 179°; N16-C17-S18-C19 33°; C1 on C2 axial; C5 on C4 equatorial; C12 on C11 axial | 0.00
2: C3-C4-C5-C6 -57°; C10-C11-C12-C13 10°; C12-C13-C14-N15 178°; N16-C17-S18-C19 -42°; C1 on C2 axial; C5 on C4 equatorial; C12 on C11 axial | 0.07
3: C3-C4-C5-C6 -179°; C10-C11-C12-C13 10°; C12-C13-C14-N15 -179°; N16-C17-S18-C19 -16°; C1 on C2 axial; C5 on C4 equatorial; C12 on C11 axial | 0.07
4: C3-C4-C5-C6 68°; C10-C11-C12-C13 122°; C12-C13-C14-N15 179°; N16-C17-S18-C19 -39° | 1.99
5: C3-C4-C5-C6 -175°; C10-C11-C12-C13 123°; C12-C13-C14-N15 -1°; N16-C17-S18-C19 -2° | 3.09

### C[C@H]1C[C@H](C(C)(C)C)CC[C@@H]1/C=C\c1nnc(S(C)(=O)=O)s1

1: C3-C4-C5-C6 -59°; C10-C11-C12-C13 152°; C12-C13-C14-N15 13°; N16-C17-S18-C19 35°; C1 on C2 axial; C5 on C4 equatorial; C12 on C11 axial | 0.00
2: C3-C4-C5-C6 -63°; C10-C11-C12-C13 155°; C12-C13-C14-N15 8°; N16-C17-S18-C19 -43°; C1 on C2 axial; C5 on C4 equatorial; C12 on C11 axial | 0.05
3: C3-C4-C5-C6 174°; C10-C11-C12-C13 157°; C12-C13-C14-N15 4°; N16-C17-S18-C19 -43°; C1 on C2 axial; C5 on C4 equatorial; C12 on C11 axial | 0.09